## Acidities of COc1ccc(CC(=O)ON=CCO)cc1, calculated (gas phase, 298.15 K, from a machine-learned potential, ±3 kJ/mol)

| ion formed | atom | deprotonation enthalpy (kJ/mol) |
| --- | --- | --- |
| COc1ccc([CH-]C(=O)ON=CCO)cc1 | C | 1457 |
| COc1ccc(CC(=O)ON=CC[O-])cc1 | O | 1486 |